Geometry (computed, isolated molecules, Å, at the energy minimum)

26
C7H13NO4S
C 0.639 -0.805 -0.096
H 1.037 -1.197 0.848
H 0.316 2.375 -0.725
O 1.281 -3.093 -1.134
H -1.895 -2.324 0.147
C -1.070 -3.010 -0.012
H 2.581 -0.659 -0.984
H -0.598 -3.292 0.926
O -0.526 -0.050 0.134
H 0.094 0.838 1.896
N -2.606 1.469 0.335
C 1.702 -0.030 -0.851
C -1.575 1.878 1.103
H 2.510 0.974 0.876
H 0.933 2.886 0.847
H -1.399 -3.896 -0.550
C 2.027 1.239 -0.068
S 0.130 -2.241 -1.051
C -0.270 1.126 0.903
H 2.732 1.853 -0.627
C 0.749 2.020 0.213
H 1.308 0.222 -1.837
H -2.481 0.727 -0.328
O -1.628 2.801 1.893
H -3.469 1.977 0.384
O -0.525 -1.789 -2.241

Structure: CS(=O)(=O)[C@H]1CCC[C@@H](C(N)=O)O1

27
C7H15NO3S
H 0.179 -0.163 2.921
H 1.940 -1.206 -0.517
C -0.164 1.956 -0.565
O -1.469 -1.466 -1.323
C -0.444 1.481 1.907
C -0.316 -2.788 0.589
C 1.004 -0.667 -0.670
H 0.738 2.528 -0.328
C -0.379 0.912 0.511
H 0.467 2.063 2.089
O 0.727 -0.014 0.536
H 2.068 0.777 -1.783
H -0.954 0.788 -2.187
H -0.812 0.783 3.794
H 0.668 -3.122 0.906
H 1.153 -0.344 -2.784
N -0.657 0.404 2.870
H -0.973 -3.640 0.431
H -1.008 2.648 -0.565
C 1.111 0.258 -1.876
H -0.749 -2.087 1.297
S -0.180 -2.009 -0.990
H -1.297 0.353 0.311
O 0.464 -2.910 -1.904
C -0.019 1.282 -1.925
H -1.292 2.164 1.953
H 0.196 2.019 -2.698

Structure: CS(=O)(=O)[C@H]1CCC[C@H](CN)O1

27
C7H15NO3S
C -0.905 0.954 -0.308
H -0.035 -0.544 1.687
O 1.948 -2.329 1.982
H 1.583 2.845 1.153
O -0.120 -0.247 -0.356
H 0.699 -4.100 0.183
C 0.227 -3.120 0.189
C 1.628 0.691 1.046
H -2.324 1.878 -1.583
H -3.187 -0.164 -2.439
H -2.063 -1.029 -1.649
C -1.722 0.968 -1.577
S 1.498 -1.992 0.662
H 0.249 2.056 1.978
H -0.617 3.063 -0.087
O 2.438 -1.899 -0.415
H -1.584 0.879 0.552
H 0.621 2.251 -1.048
C -0.002 2.164 -0.155
H -0.126 -2.853 -0.802
H 2.172 0.512 1.972
H -1.029 1.017 -2.425
N -2.616 -0.184 -1.606
C 0.877 2.019 1.083
C 0.627 -0.427 0.819
H 2.341 0.679 0.220
H -0.575 -3.087 0.922

Structure: CS(=O)(=O)[C@H]1CCC[C@@H](CN)O1